**Proton affinities (computed, isolated molecules, 298.15 K, ±0.019 eV)**

CC(CF)CN(C)C:

ion formed,atom,proton affinity (eV)
CC(CF)C[NH+](C)C,N,10.008

CC(CF)CS:

ion formed,atom,proton affinity (eV)
CC(CF)C[SH2+],S,8.363